Computed torsional energies (isolated molecules, the rest relaxed at each angle, atoms numbered as in the SMILES, hydrogens last, from a machine-learned potential, ±0.4 kJ/mol):

CC(=C=O)c1ccc([N+](=O)[O-])cc1

C7-C8-N9-O10 angle (degrees): energy (kJ/mol)
-150: 4.4
-120: 17.1
-90: 26.1
-60: 17.2
-30: 4.4
0: 0.0
30: 4.4
60: 17.2
90: 26.1
120: 17.1
150: 4.4
180: 0.0

FC[C@@H]1C=N1

F1-C2-C3-C4 angle (degrees): energy (kJ/mol)
-150: 7.3
-120: 3.1
-90: 0.0
-60: 0.7
-30: 1.2
0: 0.3
30: 4.6
60: 13.5
90: 12.8
120: 3.8
150: 0.3
180: 4.7

FC(F)[C@@H]1CN1

F1-C2-C4-C5 angle (degrees): energy (kJ/mol)
-150: 20.7
-120: 8.7
-90: 0.0
-60: 4.4
-30: 10.1
0: 6.1
30: 5.5
60: 15.0
90: 21.8
120: 13.4
150: 8.3
180: 15.3

FC(F)(F)O[C@@H]1CSCS1

C2-O5-C6-C7 angle (degrees): energy (kJ/mol)
-150: 0.0
-120: 1.1
-90: 2.7
-60: 6.1
-30: 14.9
0: 23.1
30: 21.3
60: 15.9
90: 20.1
120: 13.8
150: 7.1
180: 1.1